Conformers, calculated (isolated molecules, atoms numbered as in the SMILES, hydrogens last, from a machine-learned potential, ±0.1 kcal/mol)

COC(=O)[C@H]1N[C@@H]1S

conformer	shape	relative energy (kcal/mol)
1	C1-O2-C3-O4 -1°; O2-C3-C5-N6 159°; N6-C7-S8-H15 -160°	0.00
2	C1-O2-C3-O4 -1°; O2-C3-C5-N6 161°; N6-C7-S8-H15 -21°	0.15
3	C1-O2-C3-O4 0°; O2-C3-C5-N6 137°; N6-C7-S8-H15 82°	1.84
4	C1-O2-C3-O4 1°; O2-C3-C5-N6 -24°; N6-C7-S8-H15 -23°	2.04
5	C1-O2-C3-O4 1°; O2-C3-C5-N6 140°; N6-C7-S8-H15 -144°	3.35

15
COC(=O)[C@H]1N[C@@H]1S conformer 1, 0.00 kcal/mol
C 2.63 -0.80 0.44
O 1.30 -0.48 0.86
C 0.60 0.24 -0.02
O 1.02 0.63 -1.08
C -0.78 0.50 0.47
N -1.49 1.63 -0.14
C -1.87 0.29 -0.54
S -3.51 -0.17 -0.03
H 3.08 -1.34 1.27
H 3.18 0.11 0.23
H 2.61 -1.42 -0.46
H -0.99 0.31 1.51
H -0.89 2.02 -0.86
H -1.55 -0.04 -1.52
H -3.33 -1.49 -0.15

15
COC(=O)[C@H]1N[C@@H]1S conformer 2, 0.15 kcal/mol
C -1.08 -2.53 0.69
O -0.14 -1.44 0.80
C -0.20 -0.57 -0.20
O -0.95 -0.65 -1.14
C 0.77 0.55 -0.02
N 1.11 1.32 -1.22
C 0.23 1.92 -0.25
S 0.79 3.35 0.66
H -0.91 -3.14 1.57
H -0.89 -3.09 -0.21
H -2.09 -2.15 0.67
H 1.56 0.40 0.70
H 0.56 0.95 -1.99
H -0.83 1.98 -0.49
H 2.09 3.11 0.43

15
COC(=O)[C@H]1N[C@@H]1S conformer 3, 1.84 kcal/mol
C -2.22 1.96 -0.08
O -1.51 0.79 -0.50
C -0.31 0.64 0.08
O 0.16 1.40 0.89
C 0.35 -0.61 -0.39
N 1.79 -0.47 -0.70
C 1.38 -1.23 0.48
S 1.43 -3.01 0.49
H -1.65 2.85 -0.34
H -3.16 1.94 -0.63
H -2.39 1.94 0.99
H -0.24 -1.26 -1.02
H 2.01 -1.12 -1.45
H 1.60 -0.73 1.41
H 2.74 -3.11 0.76

15
COC(=O)[C@H]1N[C@@H]1S conformer 4, 2.04 kcal/mol
C 1.23 -1.04 -2.06
O 0.30 -0.56 -1.08
C 0.74 0.50 -0.38
O 1.80 1.04 -0.56
C -0.24 0.92 0.66
N -1.67 0.59 0.51
C -0.89 -0.12 1.50
S -1.28 0.12 3.22
H 1.43 -0.26 -2.79
H 2.16 -1.34 -1.59
H 0.74 -1.89 -2.53
H -0.03 1.88 1.09
H -1.80 0.01 -0.31
H -0.62 -1.15 1.29
H -1.86 1.31 3.03

COC(=O)[C@H]1N[C@H]1[N+](=O)[O-]

conformer	shape	relative energy (kcal/mol)
1	C1-O2-C3-O4 -1°; O2-C3-C5-N6 170°; N6-C7-N8-O9 168°	0.00
2	C1-O2-C3-O4 5°; O2-C3-C5-N6 28°; N6-C7-N8-O9 20°	0.55
3	C1-O2-C3-O4 6°; O2-C3-C5-N6 33°; N6-C7-N8-O9 38°	3.33
4	C1-O2-C3-O4 2°; O2-C3-C5-N6 -29°; N6-C7-N8-O9 -36°	3.77
5	C1-O2-C3-O4 -1°; O2-C3-C5-N6 154°; N6-C7-N8-O9 -38°	4.31

16
COC(=O)[C@H]1N[C@H]1[N+](=O)[O-] conformer 1, 0.00 kcal/mol
C 1.15 -0.85 -2.39
O 0.73 0.24 -1.55
C -0.22 -0.09 -0.67
O -0.72 -1.18 -0.56
C -0.58 1.09 0.17
N -1.75 0.98 1.05
C -0.45 0.98 1.65
N 0.08 -0.28 2.22
O 1.27 -0.27 2.50
O -0.69 -1.21 2.39
H 1.88 -0.42 -3.07
H 1.60 -1.63 -1.79
H 0.30 -1.25 -2.94
H -0.40 2.06 -0.27
H -2.08 0.02 1.02
H -0.13 1.82 2.25

16
COC(=O)[C@H]1N[C@H]1[N+](=O)[O-] conformer 2, 0.55 kcal/mol
C -1.23 -0.65 -2.21
O -0.08 -0.53 -1.36
C -0.30 -0.88 -0.09
O -1.33 -1.34 0.33
C 0.92 -0.68 0.76
N 1.93 0.32 0.45
C 1.06 0.54 1.58
N -0.01 1.55 1.48
O -0.37 1.88 0.35
O -0.46 1.98 2.52
H -0.90 -0.32 -3.19
H -2.03 -0.01 -1.84
H -1.57 -1.68 -2.24
H 1.29 -1.60 1.19
H 1.59 0.88 -0.33
H 1.48 0.54 2.58

16
COC(=O)[C@H]1N[C@H]1[N+](=O)[O-] conformer 3, 3.33 kcal/mol
C 0.25 2.53 1.01
O -0.22 1.17 1.01
C 0.66 0.29 0.57
O 1.81 0.53 0.28
C 0.12 -1.11 0.53
N -1.29 -1.31 0.24
C -0.32 -1.73 -0.74
N -0.30 -0.94 -1.99
O -0.48 0.26 -1.90
O -0.10 -1.57 -3.01
H -0.57 3.12 1.39
H 1.13 2.62 1.64
H 0.50 2.83 -0.01
H 0.63 -1.78 1.21
H -1.68 -2.11 0.72
H -0.13 -2.77 -0.96

16
COC(=O)[C@H]1N[C@H]1[N+](=O)[O-] conformer 4, 3.77 kcal/mol
C -1.46 1.26 1.62
O -0.77 0.31 0.79
C 0.55 0.31 0.94
O 1.16 0.99 1.72
C 1.23 -0.64 0.01
N 0.49 -1.84 -0.42
C 0.78 -0.84 -1.38
N -0.38 -0.08 -1.92
O -1.43 -0.66 -2.09
O -0.14 1.09 -2.19
H -2.51 1.13 1.37
H -1.28 1.04 2.67
H -1.13 2.26 1.39
H 2.29 -0.71 0.19
H 1.09 -2.65 -0.52
H 1.51 -0.97 -2.17

COC(=O)[C@H]1N[C@@H]1[N+](=O)[O-]

conformer	shape	relative energy (kcal/mol)
1	C1-O2-C3-O4 -1°; O2-C3-C5-N6 161°; N6-C7-N8-O9 143°	0.00
2	C1-O2-C3-O4 0°; O2-C3-C5-N6 139°; N6-C7-N8-O9 -19°	0.97
3	C1-O2-C3-O4 -1°; O2-C3-C5-N6 -40°; N6-C7-N8-O9 162°	1.28
4	C1-O2-C3-O4 1°; O2-C3-C5-N6 -23°; N6-C7-N8-O9 145°	1.97

16
COC(=O)[C@H]1N[C@@H]1[N+](=O)[O-] conformer 1, 0.00 kcal/mol
C 0.14 1.06 2.82
O 0.67 0.47 1.63
C -0.24 -0.06 0.82
O -1.43 -0.08 1.03
C 0.38 -0.64 -0.41
N -0.42 -1.62 -1.15
C -0.31 -0.29 -1.67
N 0.51 -0.16 -2.89
O 0.11 0.65 -3.72
O 1.52 -0.84 -2.98
H 1.00 1.43 3.37
H -0.40 0.32 3.40
H -0.53 1.88 2.56
H 1.45 -0.80 -0.42
H -1.32 -1.71 -0.70
H -1.15 0.39 -1.69

16
COC(=O)[C@H]1N[C@@H]1[N+](=O)[O-] conformer 2, 0.97 kcal/mol
C -0.10 -3.08 -0.41
O 0.14 -1.86 0.30
C 0.11 -0.77 -0.48
O -0.09 -0.77 -1.66
C 0.34 0.46 0.34
N 1.21 1.47 -0.28
C -0.19 1.74 -0.19
N -0.64 2.70 0.84
O 0.13 2.94 1.76
O -1.75 3.18 0.69
H -1.08 -3.07 -0.87
H 0.66 -3.22 -1.18
H -0.03 -3.86 0.34
H 0.38 0.35 1.41
H 1.68 1.98 0.46
H -0.79 1.80 -1.08

16
COC(=O)[C@H]1N[C@@H]1[N+](=O)[O-] conformer 3, 1.28 kcal/mol
C 0.46 -1.73 -2.28
O 0.41 -0.71 -1.27
C 0.07 -1.15 -0.06
O -0.20 -2.30 0.20
C 0.04 -0.06 0.95
N 1.10 0.96 0.89
C -0.24 1.34 0.54
N -1.00 2.13 1.53
O -1.97 2.73 1.10
O -0.62 2.12 2.69
H 1.21 -2.47 -2.02
H -0.50 -2.21 -2.38
H 0.73 -1.21 -3.20
H -0.32 -0.36 1.93
H 1.29 1.28 1.84
H -0.47 1.63 -0.47

16
COC(=O)[C@H]1N[C@@H]1[N+](=O)[O-] conformer 4, 1.97 kcal/mol
C -1.18 -2.54 0.02
O -0.35 -1.38 0.21
C -1.03 -0.23 0.37
O -2.23 -0.15 0.38
C -0.12 0.93 0.53
N 1.26 0.75 1.00
C 1.04 1.03 -0.39
N 1.45 2.38 -0.83
O 1.91 2.45 -1.96
O 1.29 3.31 -0.06
H -0.50 -3.37 -0.10
H -1.80 -2.41 -0.87
H -1.82 -2.68 0.89
H -0.60 1.85 0.85
H 1.46 -0.23 1.10
H 1.22 0.30 -1.16

COC(=O)[C@H]1N[C@H]1[SiH3]

conformer	shape	relative energy (kcal/mol)
1	C1-O2-C3-O4 -1°; O2-C3-C5-N6 155°	0.00
2	C1-O2-C3-O4 0°; O2-C3-C5-N6 128°	3.00
3	C1-O2-C3-O4 4°; O2-C3-C5-N6 -7°	3.12
4	C1-O2-C3-O4 1°; O2-C3-C5-N6 52°	5.66
5	C1-O2-C3-O4 -1°; O2-C3-C5-N6 -127°	5.87

17
COC(=O)[C@H]1N[C@H]1[SiH3] conformer 1, 0.00 kcal/mol
C 0.02 2.81 0.89
O -0.37 1.95 -0.18
C 0.25 0.77 -0.20
O 1.09 0.43 0.60
C -0.22 -0.09 -1.31
N 0.72 -1.11 -1.79
C -0.44 -1.54 -0.98
Si -0.24 -2.24 0.75
H -0.60 3.70 0.80
H -0.15 2.32 1.85
H 1.07 3.07 0.80
H -0.83 0.38 -2.07
H 1.53 -1.08 -1.18
H -1.20 -2.01 -1.59
H 1.18 -2.51 1.04
H -0.99 -3.51 0.78
H -0.82 -1.34 1.77

17
COC(=O)[C@H]1N[C@H]1[SiH3] conformer 2, 3.00 kcal/mol
C -1.11 -0.04 -2.89
O -0.67 -0.85 -1.79
C -0.17 -0.16 -0.76
O -0.08 1.05 -0.73
C 0.27 -1.05 0.34
N 1.65 -0.81 0.80
C 0.51 -0.46 1.69
Si 0.28 1.36 2.10
H -1.47 -0.74 -3.63
H -1.90 0.63 -2.56
H -0.28 0.55 -3.28
H -0.07 -2.08 0.28
H 2.05 -1.69 1.09
H 0.32 -1.16 2.50
H 0.49 1.44 3.57
H 1.28 2.21 1.45
H -1.09 1.80 1.83

17
COC(=O)[C@H]1N[C@H]1[SiH3] conformer 3, 3.12 kcal/mol
C 1.70 1.35 -1.42
O 1.18 0.63 -0.29
C 0.95 -0.67 -0.52
O 1.20 -1.23 -1.56
C 0.34 -1.36 0.65
N 0.19 -0.68 1.93
C -1.02 -0.98 1.14
Si -2.14 0.32 0.41
H 0.99 1.31 -2.24
H 1.84 2.36 -1.08
H 2.64 0.91 -1.75
H 0.62 -2.40 0.70
H 0.45 0.29 1.81
H -1.56 -1.82 1.56
H -3.03 -0.32 -0.58
H -2.96 0.89 1.50
H -1.38 1.40 -0.24

17
COC(=O)[C@H]1N[C@H]1[SiH3] conformer 4, 5.66 kcal/mol
C 1.56 -2.43 0.52
O 1.29 -1.28 -0.30
C 0.88 -0.21 0.38
O 0.76 -0.17 1.58
C 0.62 0.96 -0.52
N -0.24 0.76 -1.67
C -0.71 1.62 -0.54
Si -2.18 0.94 0.38
H 1.84 -3.21 -0.17
H 2.36 -2.22 1.22
H 0.67 -2.71 1.07
H 1.49 1.60 -0.63
H 0.07 1.34 -2.44
H -0.67 2.70 -0.70
H -3.40 1.27 -0.40
H -2.04 -0.52 0.49
H -2.30 1.55 1.72